Conformers (computed, gas phase, atoms numbered as in the SMILES, hydrogens last, ±0.1 kcal/mol)

CN[C@@]12CC[C@@H](S)C[C@@H]1C[C@H](CCO)C2:

conformer: shape | relative energy (kcal/mol)
1: C1-N2-C3-C4 -175°; C5-C6-S7-H25 62°; C10-C11-C12-C13 173°; C11-C12-C13-O14 180°; C12-C13-O14-H36 -178°; N2 on C3 axial; C15 on C3 equatorial; S7 on C6 equatorial; C10 on C9 axial | 0.00
2: C1-N2-C3-C4 57°; C5-C6-S7-H25 179°; C10-C11-C12-C13 173°; C11-C12-C13-O14 -63°; C12-C13-O14-H36 180°; N2 on C3 axial; C15 on C3 equatorial; S7 on C6 equatorial; C10 on C9 axial | 0.26
3: C1-N2-C3-C4 57°; C5-C6-S7-H25 -180°; C10-C11-C12-C13 60°; C11-C12-C13-O14 64°; C12-C13-O14-H36 -66°; N2 on C3 axial; C15 on C3 equatorial; S7 on C6 equatorial; C10 on C9 axial | 0.53
4: C1-N2-C3-C4 -174°; C5-C6-S7-H25 -179°; C10-C11-C12-C13 62°; C11-C12-C13-O14 -179°; C12-C13-O14-H36 -60°; N2 on C3 axial; C15 on C3 equatorial; S7 on C6 equatorial; C10 on C9 axial | 0.55
5: C1-N2-C3-C4 58°; C5-C6-S7-H25 64°; C10-C11-C12-C13 68°; C11-C12-C13-O14 -71°; C12-C13-O14-H36 66°; N2 on C3 axial; C15 on C3 equatorial; S7 on C6 equatorial; C10 on C9 axial | 0.88

CN[C@@]12CC[C@H](S)C[C@@H]1C[C@@H](CCO)C2:

1: C1-N2-C3-C4 68°; C5-C6-S7-H25 172°; C10-C11-C12-C13 -177°; C11-C12-C13-O14 59°; C12-C13-O14-H36 63° | 0.00
2: C1-N2-C3-C4 67°; C5-C6-S7-H25 172°; C10-C11-C12-C13 -63°; C11-C12-C13-O14 -175°; C12-C13-O14-H36 -62° | 0.40
3: C1-N2-C3-C4 61°; C5-C6-S7-H25 -64°; C10-C11-C12-C13 -174°; C11-C12-C13-O14 60°; C12-C13-O14-H36 64° | 1.01
4: C1-N2-C3-C4 62°; C5-C6-S7-H25 53°; C10-C11-C12-C13 -175°; C11-C12-C13-O14 61°; C12-C13-O14-H36 180° | 1.25
5: C1-N2-C3-C4 61°; C5-C6-S7-H25 54°; C10-C11-C12-C13 -174°; C11-C12-C13-O14 60°; C12-C13-O14-H36 64° | 1.41

CN[C@@]12CC[C@@]13C[C@@H](F)N[C@@H]3CC[C@@H]2S:

1: C1-N2-C3-C4 -174°; C13-C14-S15-H34 -161° | 0.00
2: C1-N2-C3-C4 178°; C13-C14-S15-H34 170° | 0.93
3: C1-N2-C3-C4 177°; C13-C14-S15-H34 63° | 1.07
4: C1-N2-C3-C4 -176°; C13-C14-S15-H34 39° | 1.54

CN[C@@]12CC[C@@]13C[C@@H](F)N[C@H]3CC[C@@H]2S:

1: C1-N2-C3-C4 170°; C13-C14-S15-H34 -62° | 0.00
2: C1-N2-C3-C4 -173°; C13-C14-S15-H34 -165° | 3.24
3: C1-N2-C3-C4 76°; C13-C14-S15-H34 27° | 4.09
4: C1-N2-C3-C4 77°; C13-C14-S15-H34 165° | 4.70
5: C1-N2-C3-C4 42°; C13-C14-S15-H34 -64° | 4.97

CN[C@@]12CC[C@@]13C[C@H](F)N[C@H]3CC[C@@H]2S:

1: C1-N2-C3-C4 -174°; C13-C14-S15-H34 -163° | 0.00
2: C1-N2-C3-C4 -176°; C13-C14-S15-H34 37° | 1.39
3: C1-N2-C3-C4 76°; C13-C14-S15-H34 -47° | 1.55
4: C1-N2-C3-C4 40°; C13-C14-S15-H34 49° | 2.51
5: C1-N2-C3-C4 33°; C13-C14-S15-H34 170° | 2.80

CN[C@@]12CC[C@@]13C[C@H](F)N[C@H]3CC[C@H]2S:

1: C1-N2-C3-C4 74°; C13-C14-S15-H34 -158° | 0.00
2: C1-N2-C3-C4 76°; C13-C14-S15-H34 60° | 0.48
3: C1-N2-C3-C4 68°; C13-C14-S15-H34 143° | 0.60
4: C1-N2-C3-C4 -21°; C13-C14-S15-H34 -42° | 1.82
5: C1-N2-C3-C4 -41°; C13-C14-S15-H34 -158° | 2.33